**Geometry, calculated (gas phase, Å, at the energy minimum)**

CC(=O)C/C=N/OC(=O)Cc1ccc(F)cc1, C12H12FNO3

29
CC(=O)C/C=N/OC(=O)Cc1ccc(F)cc1
C 1.79 0.79 1.45
C 1.87 -0.20 2.58
O 2.60 -0.05 3.53
C 0.94 -1.41 2.50
C 0.94 -2.04 1.15
N -0.08 -1.89 0.41
O 0.16 -2.52 -0.84
C -0.78 -2.21 -1.79
O -0.65 -2.73 -2.87
C -1.85 -1.22 -1.44
C -1.31 0.18 -1.27
C -1.84 1.02 -0.29
C -1.38 2.33 -0.15
C -0.38 2.77 -0.99
F 0.08 4.03 -0.85
C 0.17 1.97 -1.97
C -0.31 0.67 -2.11
H 2.29 1.71 1.72
H 2.27 0.36 0.57
H 0.75 0.98 1.17
H -0.07 -1.07 2.72
H 1.25 -2.12 3.27
H 1.82 -2.58 0.79
H -2.35 -1.53 -0.52
H -2.57 -1.26 -2.26
H -2.62 0.66 0.36
H -1.79 2.99 0.60
H 0.95 2.35 -2.61
H 0.11 0.03 -2.87

Rotational constants (GHz): 0.454, 0.420, 0.248

COC(=O)CCC(=O)CC#N, C7H9NO3

20
COC(=O)CCC(=O)CC#N
C 2.64 2.02 1.26
O 1.21 1.90 1.38
C 0.65 1.02 0.55
O 1.27 0.38 -0.26
C -0.84 0.93 0.75
C -1.44 -0.04 -0.25
C -0.89 -1.43 -0.03
O -0.66 -1.88 1.07
C -0.58 -2.27 -1.27
C -1.66 -2.21 -2.25
N -2.53 -2.14 -3.01
H 3.11 1.06 1.46
H 2.90 2.36 0.26
H 2.93 2.75 2.01
H -1.27 1.93 0.64
H -1.02 0.60 1.77
H -1.25 0.28 -1.27
H -2.52 -0.10 -0.12
H -0.40 -3.30 -0.97
H 0.33 -1.86 -1.71

Rotational constants (GHz): 2.535, 0.526, 0.520